## Computed geometry (isolated molecules, Å, at the energy minimum)

44
C13H22N4O4S
H -0.4473 -2.2298 -1.7567
C 0.7559 2.5148 0.0266
O -0.6189 2.5053 0.3746
N -1.6348 -0.3583 3.3703
O -3.5618 2.3937 0.7599
H 2.4035 -0.6637 -3.6172
O -3.5728 0.4995 -0.8616
H -2.3385 1.6746 3.1519
H 0.6739 -2.4644 -3.1047
C -1.4204 1.9746 -0.6548
H -1.2533 -0.3529 4.2990
N 1.1323 -0.5181 1.7432
H 2.5751 0.7437 -2.5795
O 1.5109 -0.7912 3.0641
N -1.9583 -1.0469 1.2867
H -0.2382 1.6191 -2.3796
H -1.4230 -3.0920 3.5273
C 1.1384 -0.7493 -1.8738
S -2.9052 1.2847 0.1314
H -0.8165 -3.1521 1.9986
H 2.9374 -0.9649 -0.6468
C 0.1406 -1.7149 -2.5182
C -1.5282 -1.3784 2.4727
C 1.8535 0.0294 -2.9795
C -2.1494 0.7198 2.6995
N -0.9057 -2.5790 2.8261
H 2.6741 -2.2621 -1.8076
H -1.8781 2.7871 -1.2341
H 1.1541 0.5712 -3.6157
H 1.0317 -1.6163 3.2232
H -0.5494 -1.2042 -3.1886
H 2.2901 1.1857 -0.5519
C -0.6880 1.0174 -1.5881
H -1.4362 0.3835 -2.0590
H -0.1304 -0.4808 -0.1844
H 0.9017 3.0388 -0.9226
H 1.6970 -2.1739 -0.3329
C 2.1720 -1.5842 -1.1159
H 1.2536 3.0903 0.8057
H 2.2058 1.2062 1.9948
C 0.3824 0.1779 -0.8856
C -2.3393 0.2723 1.4250
C 1.3171 1.0946 -0.0562
C 1.5924 0.5934 1.3342

Structure: CC(C)(C)[C@@H]1C[C@@H](S(=O)(=O)c2c[nH]c(N)n2)OC[C@H]1/C=N/O

44
C13H22N4O4S
C -1.2594 -3.0458 -4.1788
H 0.9601 -1.6158 1.2842
O -0.8354 -3.0695 0.1422
H 0.9223 2.5048 0.6988
H 0.5174 2.2723 4.2828
C 1.0750 -0.7174 0.6802
N -1.4236 3.3704 -0.1071
H 2.1462 -0.5363 0.5786
C 0.3254 1.6709 0.3317
C 0.8805 -0.3182 3.6553
H -0.7064 5.0698 -0.3592
H 0.7163 2.0605 -1.7595
H -0.1429 -0.6934 3.7070
H 2.7993 1.6174 3.5801
S -1.0743 -1.8548 -0.5793
N -2.3600 -2.2388 -4.1969
N -0.8197 -3.6974 -5.3206
O -2.0830 -0.9342 -0.1295
H -1.9045 1.4708 0.2133
H 0.2043 2.9212 2.6756
H 1.1515 -1.7710 -1.2138
H 3.0806 0.4906 2.2612
C 0.5302 -1.0243 -0.7097
C 2.4399 1.3057 2.5987
H -1.5291 -4.2677 -5.7557
C -2.4802 -1.6809 -2.9451
H -0.8980 1.7339 3.3751
N -0.6743 -3.0569 -3.0111
O -0.2963 4.2155 -0.2109
C 0.9249 1.2925 -1.0194
C -1.4382 -2.2021 -2.2419
H 2.5728 2.1489 1.9198
O 0.3576 0.0962 -1.5394
C 0.9773 0.8729 2.7001
H 1.1818 -0.0172 4.6595
H -0.0093 -4.2573 -5.1042
H 1.5287 -1.1392 3.3504
H -0.6504 0.1771 1.5288
C 0.1515 2.0198 3.2868
H -3.2576 -0.9950 -2.6677
H -2.9118 -2.0147 -5.0045
C -1.0785 2.1685 0.1485
H 2.0103 1.1851 -0.9322
C 0.3788 0.4831 1.3276

Structure: CC(C)(C)[C@@H]1C[C@@H](S(=O)(=O)c2c[nH]c(N)n2)OC[C@H]1/C=N\O

44
C13H22N4O4S
N -3.2488 -0.6571 1.9845
H -2.4534 -2.7686 0.1901
N 4.6225 4.3414 0.8351
H -4.9999 -0.0379 1.9173
H 3.5672 0.8183 3.4366
H -1.0022 -3.3642 -0.6261
S 2.6408 -0.3445 0.6699
H -0.2879 -2.3941 -2.8646
O 0.3976 0.8812 1.0563
C 4.2049 3.0717 1.2006
C -1.9335 -1.6612 -1.6232
H 0.2255 -1.7214 0.2884
H -1.2609 -1.1280 -3.6220
C -1.9928 -2.9374 -0.7818
C -2.1259 -0.5832 1.3815
H -3.9039 -1.9077 -2.4663
C 3.3643 1.1257 1.2435
H -1.8925 -2.7694 -3.4776
C -1.7905 0.2460 0.1781
H -0.9531 0.2172 -1.7535
C 3.6809 1.3949 2.5386
H 5.5416 4.5771 1.1765
H -1.2736 1.9300 1.4522
C -0.8570 1.3776 0.6132
O 3.3679 -0.8504 -0.4547
H -1.3488 -1.1659 1.8605
H -2.5923 -3.6842 -1.3044
O -4.2373 0.1294 1.3598
C -3.3577 -1.1674 -1.8804
H -0.7043 2.0668 -0.2264
H -2.7028 0.7059 -0.1938
H -3.3515 -0.2330 -2.4463
H 0.8510 -1.4248 -1.3308
C 1.0656 0.2170 0.0159
H 4.5865 4.4402 -0.1677
H -3.9063 -1.0016 -0.9538
O 2.4113 -1.1706 1.8185
C 0.2913 -0.9806 -0.5095
C -1.1011 -0.5319 -0.9636
C -1.2998 -2.0051 -2.9738
H 1.3218 0.9152 -0.7915
N 4.2306 2.6564 2.5002
N 3.6922 2.1722 0.4042
H 4.5142 3.2060 3.2903

Structure: CC(C)(C)[C@@H]1C[C@H](S(=O)(=O)c2c[nH]c(N)n2)OC[C@@H]1/C=N\O